Computed electron affinities of radicals (gas phase, 298.15 K, ±0.03 eV)

radical: anion; electron affinity (eV)
[O]c1ccc(-c2ccc([N+](=O)[O-])cc2)o1: O=[N+]([O-])c1ccc(-c2ccc([O-])o2)cc1; 2.714